**Isomers of C11H18N4S, calculated (isolated molecules, 298.15 K, ±0.3 kcal/mol)**

isomer: ΔH relative to the lowest isomer listed (kcal/mol)
Sc1ncnn1CC[C@@H]1CCC[C@H]2NC[C@@H]12: 0.0
Sc1ncnn1CC[C@@H]1CCC[C@@H]2NC[C@H]12: 1.3
Sc1ncnn1CC[C@@H]1CCC[C@@H]2NC[C@@H]12: 6.1
Sc1ncnn1CC[C@@H]1CCC[C@H]2NC[C@H]12: 10.7